Tautomeric equilibria, computed (gas phase, 298.15 K, machine-learned potential, ±3 kJ/mol)

| tautomer A | tautomer B | ΔH (A to B) (kJ/mol) | ΔG (A to B) (kJ/mol) | B at equilibrium (%) |
| --- | --- | --- | --- | --- |
| C=C(O)NC=CC(=CO)c1ccccc1 | CC(=O)NC=CC(C=O)c1ccccc1 | -114 | -114 | >99 |
| CC(=O)NC=CC(=CO)c1ccccc1 | CC(=O)NC=CC(C=O)c1ccccc1 | -14 | -12 | >99 |
| C=C(O)N=CCC(C=O)c1ccccc1 | CC(=O)NC=CC(C=O)c1ccccc1 | -94 | -95 | >99 |
| CC(=O)N=CCC(=CO)c1ccccc1 | CC(=O)NC=CC(C=O)c1ccccc1 | -48 | -50 | >99 |
| C=c1ccc(=C(O)CC=CO)cc1 | Cc1ccc(C(=O)CCC=O)cc1 | -160 | -165 | >99 |
| C=C1C=CC(C(O)=CCC=O)C=C1 | Cc1ccc(C(=O)CCC=O)cc1 | -173 | -178 | >99 |
| C=C1C=CC(C(=O)CCC=O)C=C1 | Cc1ccc(C(=O)CCC=O)cc1 | -126 | -129 | >99 |
| Cc1ccc(C(O)=CC=CO)cc1 | Cc1ccc(C(=O)CCC=O)cc1 | -61 | -63 | >99 |